# Calculated proton affinities of N#Cc1ccc(C(N)=O)nc1 (gas phase, 298.15 K, from a machine-learned potential, ±0.5 kcal/mol)

ion formed               atom  proton affinity (kcal/mol)
N#Cc1ccc(C(N)=O)[nH+]c1  N     207.9
N#Cc1ccc(C(N)=[OH+])nc1  O     204.9
[NH+]#Cc1ccc(C(N)=O)nc1  N     186.5